Isomers, computed (gas phase, 298.15 K, from a machine-learned potential, ±0.2 kcal/mol):

**C9H8O2**

isomer: relative enthalpy (kcal/mol)
C=C/C=C(\C#CC)C(=O)C=O: 0.0
C=C/C=C(/C#CC)C(=O)C=O: 3.2

**C16H24N2Si**

C#C[C@@H](C[C@@H](c1cncnc1)[Si](C)(C)C)[C@H]1C[C@@H]1C: 0.0
C#C[C@@H](C[C@@H](c1cncnc1)[Si](C)(C)C)[C@@H]1C[C@H]1C: 0.4
C#C[C@@H](C[C@H](c1cncnc1)[Si](C)(C)C)[C@@H]1C[C@@H]1C: 0.9
C#C[C@@H](C[C@@H](c1cncnc1)[Si](C)(C)C)[C@H]1C[C@H]1C: 2.6